House of single atoms of B and N, B8N8, calculated:

Start (Å):
N (-3.53, -0.03, 0.06); B (-1.96, -0.09, 0.13); N (-0.24, -0.02, -0.02); B (1.51, 0.07, -0.07); N (3.00, -0.03, 0.11); B (3.54, 1.23, -0.06); N (3.65, 2.75, 0.08); B (3.60, 4.54, -0.03); N (2.49, 5.68, -0.03); B (1.36, 6.84, 0.05); N (0.06, 8.06, 0.09); B (-0.89, 7.23, -0.10); N (-2.24, 6.11, 0.06); B (-3.39, 4.89, -0.09); N (-3.54, 3.29, 0.09); B (-3.54, 1.59, -0.04)

Relaxed: B8N8
Energy released: 31.0 eV, ±2%

* * *

Spiral of single atoms of Ca and F, Ca14F14:

Start (Å):
F -2.15 -0.03 -0.17
Ca -1.62 -2.16 -0.01
Ca 0.21 -3.18 -0.01
Ca 2.33 -2.82 0.14
F 3.99 -1.19 0.01
Ca 4.31 0.95 0.16
F 3.63 2.96 -0.04
Ca 2.05 4.54 0.02
F -0.01 5.37 0.01
Ca -2.01 5.18 -0.03
F -4.10 4.08 0.01
F -5.47 2.52 0.04
Ca -6.26 0.41 0.08
F -6.33 -1.78 0.11
F -5.69 -3.93 0.00
Ca -4.17 -5.47 -0.07
Ca -2.35 -6.71 0.03
F -0.21 -7.39 -0.10
F 1.84 -7.58 0.04
Ca 4.08 -6.75 -0.04
Ca 5.74 -5.40 0.02
F 7.27 -3.77 -0.02
Ca 8.23 -1.73 0.01
F 8.59 0.35 -0.02
F 8.26 2.54 0.01
F 7.52 4.75 0.09
Ca 6.25 6.36 -0.03
Ca 4.87 8.13 -0.08

Relaxed: Ca11F12 and Ca3F2
Energy released: 4312 kJ/mol, ±2%

Heated to 2200 K, 1.5 ps at each temperature: Ca14F14